# Geometry and vibrations, computed (isolated molecules, Å, at the energy minimum)

## COC[C@H]1CCN[C@@H](CC2CCCCC2)N1C(F)(F)F, C14H25F3N2O

45
COC[C@H]1CCN[C@@H](CC2CCCCC2)N1C(F)(F)F
H 2.320 -1.174 2.964
F 2.302 -0.153 -3.386
H 1.131 -2.434 2.677
C 0.623 0.981 2.573
C -1.054 1.629 -2.202
H 1.671 1.292 2.486
C 0.494 -0.460 2.082
C 0.782 -1.264 4.463
C 1.249 -1.403 3.018
C 1.006 -0.639 0.655
H -2.763 0.552 -1.440
C -1.883 1.067 -1.054
H 0.455 1.027 -3.567
H 1.346 -1.940 5.108
H 0.564 1.300 -0.158
H -0.902 0.906 4.080
H 0.877 -1.680 0.344
H 0.556 0.271 5.968
H -1.697 2.027 -2.985
H -3.113 -1.572 -4.512
H -1.540 -1.111 -2.741
H -0.269 -1.564 4.530
H -2.243 1.879 -0.421
H 2.077 -0.441 0.651
H 1.981 0.448 4.958
O -1.776 0.009 -4.461
H -0.425 2.447 -1.851
H -1.790 -1.654 -5.695
C -0.160 0.556 -2.803
C 0.921 0.175 4.945
N -1.111 0.118 -0.244
H -0.236 -1.267 -3.927
H -3.100 -0.472 -5.909
C 2.081 0.058 -2.084
C -0.942 -0.559 -3.479
N 0.722 -0.066 -1.777
C 0.315 0.256 -0.368
F 2.602 1.281 -1.805
C 0.168 1.127 4.023
H -0.566 -0.725 2.111
C -2.478 -0.980 -5.178
H 0.296 2.159 4.353
F 2.840 -0.817 -1.420
H -1.366 -0.836 -0.459
H 0.035 1.647 1.940

Harmonic vibrations (cm^-1): 8, 30, 39, 52, 64, 82, 92, 118, 159, 175, 181, 195, 211, 229, 238, 251, 273, 320, 331, 333, 370, 404, 425, 440, 452, 475, 495, 517, 550, 570, 611, 640, 657, 706, 739, 787, 797, 827, 846, 864, 866, 889, 906, 923, 937, 983, 989, 997, 1006, 1020, 1034, 1056, 1073, 1077, 1093, 1106, 1120, 1128, 1137, 1144, 1159, 1177, 1182, 1188, 1207, 1212, 1230, 1236, 1256, 1259, 1278, 1284, 1286, 1296, 1301, 1316, 1318, 1345, 1363, 1368, 1373, 1380, 1386, 1387, 1390, 1393, 1402, 1410, 1418, 1422, 1434, 1481, 1482, 1485, 1490, 1492, 1496, 1496, 1501, 1507, 1510, 1513, 1520, 1530, 2982, 2998, 2999, 3004, 3015, 3018, 3021, 3028, 3029, 3035, 3036, 3039, 3055, 3059, 3060, 3071, 3072, 3074, 3079, 3085, 3100, 3109, 3119, 3142, 3536
Zero-point energy: 1035 kJ/mol
Entropy at 298.15 K (vibrations below 60 cm^-1 counted as 60): 608.3 J/(mol K)
Rotational constants (GHz): 0.560, 0.176, 0.153

## C(=C/C1CCC1)/c1cccc(-c2ccccc2)c1, C18H18

36
C(=C/C1CCC1)/c1cccc(-c2ccccc2)c1
H -1.967 -3.647 0.491
C -1.261 -2.833 0.349
C 0.495 -0.335 0.922
H -2.494 -0.003 -0.710
H 2.233 -3.000 2.073
H 4.023 -1.300 2.125
H 0.434 5.675 -0.556
C 1.857 4.066 -0.603
H 3.067 2.300 -0.503
H 2.585 4.619 -1.180
H 3.560 1.017 1.412
H -2.720 -3.536 -1.832
C -0.011 2.628 0.864
C 0.647 4.659 -0.257
H -0.501 -0.057 0.607
C 0.745 -1.654 1.306
H -0.731 2.080 1.455
H -2.274 -0.774 -3.086
C -2.842 -1.440 -2.439
C -2.674 -1.049 -0.956
H -3.501 -1.422 -0.351
C 2.028 -1.986 1.754
C -1.466 -2.024 -0.882
C -0.286 3.934 0.477
H -3.852 -1.542 -2.828
H -0.260 -3.414 2.078
C 2.778 0.272 1.368
C -2.051 -2.729 -2.131
H -1.226 4.389 0.758
C -0.301 -2.688 1.274
C 3.036 -1.031 1.778
C 1.203 2.024 0.526
H -0.554 -1.491 -1.155
C 2.132 2.761 -0.214
H -1.351 -3.102 -2.876
C 1.499 0.635 0.941

Harmonic vibrations (cm^-1): 26, 38, 54, 70, 96, 111, 143, 167, 220, 264, 291, 319, 349, 376, 412, 434, 487, 510, 534, 590, 614, 623, 631, 691, 710, 717, 724, 751, 775, 795, 796, 822, 860, 893, 912, 921, 932, 939, 941, 961, 988, 990, 992, 996, 1005, 1014, 1018, 1041, 1046, 1072, 1100, 1104, 1112, 1139, 1173, 1187, 1201, 1204, 1207, 1236, 1256, 1265, 1270, 1277, 1289, 1293, 1310, 1328, 1342, 1348, 1358, 1448, 1450, 1481, 1486, 1491, 1514, 1518, 1538, 1618, 1630, 1648, 1654, 1686, 3051, 3054, 3069, 3072, 3108, 3116, 3128, 3133, 3155, 3176, 3177, 3180, 3186, 3190, 3194, 3198, 3202, 3208
Zero-point energy: 804 kJ/mol
Entropy at 298.15 K (vibrations below 60 cm^-1 counted as 60): 521.0 J/(mol K)
Rotational constants (GHz): 0.539, 0.281, 0.202